Enthalpies of homolysis of CC=C=Cc1ccc(OC)cc1, calculated (gas phase, 298.15 K, from a machine-learned potential, ±0.5 kcal/mol)

bond: radicals formed, enthalpy of homolysis (kcal/mol)
C-O: CC=C=Cc1ccc([O])cc1 + [CH3] (methyl radical), 61.1
C-C: [CH3] (methyl radical) + [CH]=C=Cc1ccc(OC)cc1, 73.3
C-H: C[C]=C=Cc1ccc(OC)cc1 + [H] (hydrogen atom), 80.9
C-H: CC=C=[C]c1ccc(OC)cc1 + [H] (hydrogen atom), 85.6
C-H: [CH2]C=C=Cc1ccc(OC)cc1 + [H] (hydrogen atom), 89.1
C-C: [CH]=C=CC + COc1cc[c]cc1, 96.2
C-H: [CH2]Oc1ccc(C=C=CC)cc1 + [H] (hydrogen atom), 97.5
C-O: CC=C=Cc1cc[c]cc1 + C[O] (methoxy radical), 101.9
C-H: CC=C=Cc1c[c]c(OC)cc1 + [H] (hydrogen atom), 112.5
C-H: CC=C=Cc1[c]cc(OC)cc1 + [H] (hydrogen atom), 113.0